## Computed geometry (gas phase, Å, at the energy minimum)

13
C3H8OS
H 0.3401 -0.4926 2.5858
H -1.8113 0.4034 -0.0647
C 0.6063 -0.9492 1.6281
S 0.3011 1.4240 -0.5280
H -0.8542 0.5509 -2.4540
H 0.4418 -0.5424 -1.9072
O -0.4725 -0.8601 0.7176
H 0.8067 -2.0056 1.7753
H -0.9943 1.0234 1.3931
C 0.1603 0.4951 -2.0650
H 1.4962 -0.4559 1.2340
H 0.8422 0.9492 -2.7790
C -0.8625 0.4600 0.4640

Structure: COCSC

17
C5H9NOS
N 0.1056 0.1429 0.5730
C -0.6885 0.8393 -1.5700
C 0.4752 1.5141 0.8846
C -0.1279 -0.0914 -0.8166
O -1.1222 1.7035 -2.2232
H 0.7484 1.5767 1.9367
H -0.1775 -2.2267 -0.8676
C -0.9934 -0.3191 1.4120
H -1.2446 -1.3452 1.1528
H 1.3308 1.8026 0.2785
C 0.2962 -1.4005 -1.3971
H -1.8919 0.3005 1.2943
S 2.1032 -1.6306 -1.3361
H -0.6832 -0.2926 2.4558
H -0.3430 2.2269 0.7053
H 2.1967 -1.3275 -0.0358
H 0.0161 -1.4728 -2.4464

Structure: CN(C)C(=C=O)CS